# Electron affinities of radicals (computed, isolated molecules, 298.15 K, ±0.5 kcal/mol)

| radical | anion | electron affinity (kcal/mol) |
| --- | --- | --- |
| [CH2]C(=O)OCNC(=O)CS | [CH2-]C(=O)OCNC(=O)CS | 54.3 |
| CC(=O)OC[N]C(=O)CS | CC(=O)OC[N-]C(=O)CS | 78.3 |
| CC(=O)OCNC(=O)[CH]S | CC(=O)OCNC(=O)[CH-]S | 42.7 |
| CC(=O)OCNC(=O)C[S] | CC(=O)OCNC(=O)C[S-] | 63.2 |
| CN(C)c1ccc2c(c1)[N]C(C(C)(C)C)=N2 | CN(C)c1ccc2nc(C(C)(C)C)[n-]c2c1 | 60.9 |
| N[C](C(=O)O)C(=O)OCBr | N[C-](C(=O)O)C(=O)OCBr | 58.6 |
| NC(C([O])=O)C(=O)OCBr | NC(C(=O)[O-])C(=O)OCBr | 98.0 |
| [O]c1cccc(C(=O)OCCc2ccccc2)c1 | O=C(OCCc1ccccc1)c1cccc([O-])c1 | 60.1 |